Relaxed molecules: calculated positions (Å); atoms in no particular order

{"atoms": ["C", "H", "H", "O", "H", "H", "H", "H", "C", "C", "O", "H", "H", "O", "C", "H", "O", "H", "C", "H", "H"],
 "positions": [[0.17, -1.22, -2.38], [1.07, -0.88, 1.2], [-0.61, -1.32, 1.69], [-0.49, 0.17, 0.36], [0.5, 0.85, -2.81], [-0.75, 1.31, 4.02], [0.18, -1.58, -3.42], [-0.21, 1.71, -0.89], [1.02, 0.03, -2.32], [0.41, 1.07, -0.26], [-1.18, -1.01, -2.05], [0.62, -2.0, -1.76], [0.92, 1.65, 0.51], [0.25, 0.32, 2.56], [-0.99, 0.72, 3.14], [1.97, -0.15, -2.83], [1.39, 0.43, -1.0], [-1.57, -0.16, 3.44], [0.08, -0.51, 1.46], [-1.21, -0.74, -1.13], [-1.58, 1.32, 2.45]]}

Bonds of each atom but hydrogen, with their lengths:
C1: H7 1.10, C9 1.51, O11 1.41, H12 1.09
O4: C10 1.42, C19 1.41
C9: C1 1.51, H5 1.09, H16 1.09, O17 1.43
C10: O4 1.42, H8 1.09, H13 1.09, O17 1.38
O11: C1 1.41, H20 0.96
O14: C15 1.43, C19 1.39
C15: H6 1.09, O14 1.43, H18 1.10, H21 1.09
O17: C9 1.43, C10 1.38
C19: H2 1.09, H3 1.09, O4 1.41, O14 1.39

SMILES: COCOCOCCO

Atoms in the order of the SMILES: C15, O14, C19, O4, C10, O17, C9, C1, O11

---

{"atoms": ["C", "H", "H", "C", "H", "H", "H", "C", "C", "H", "C", "C", "H", "C", "C", "C", "H", "N", "H", "H", "C", "H", "C", "C", "C", "H", "C", "H"],
 "positions": [[1.63, -0.07, 0.84], [3.21, 0.85, 1.97], [-2.22, 0.56, -0.31], [0.82, -1.2, 0.69], [0.35, -3.15, 1.44], [-3.65, 0.82, -2.34], [-0.21, 2.19, -1.95], [-2.35, 2.64, -1.93], [-2.62, 1.19, -2.36], [-3.07, 2.97, -1.19], [-1.05, 2.14, -1.26], [2.73, -1.1, 2.72], [-1.74, -2.7, -1.17], [-1.11, -1.84, -1.02], [2.58, -0.02, 1.85], [3.71, -1.06, 3.76], [-0.76, 2.59, -0.31], [4.5, -1.02, 4.6], [-0.18, -0.36, -2.42], [-2.19, 0.98, -3.34], [0.98, -2.28, 1.56], [-2.27, 3.4, -2.71], [-0.16, -1.24, -0.37], [1.92, -2.24, 2.57], [-1.66, 0.72, -1.24], [2.04, -3.07, 3.25], [-0.76, -0.45, -1.5], [1.51, 0.76, 0.16]]}

Bonds of each atom but hydrogen, with their lengths:
C1: C4 1.40, C15 1.39, H28 1.08
C4: C1 1.40, C21 1.40, C23 1.44
C8: C9 1.54, H10 1.08, C11 1.55, H22 1.09
C9: H6 1.09, C8 1.54, H20 1.09, C25 1.55
C11: H7 1.09, C8 1.55, H17 1.09, C25 1.55
C12: C15 1.39, C16 1.43, C24 1.41
C14: H13 1.08, C23 1.30, C27 1.51
C15: C1 1.39, H2 1.08, C12 1.39
C16: C12 1.43, N18 1.15
N18: C16 1.15
C21: C4 1.40, H5 1.08, C24 1.38
C23: C4 1.44, C14 1.30, C27 1.50
C24: C12 1.41, C21 1.38, H26 1.08
C25: H3 1.10, C9 1.55, C11 1.55, C27 1.50
C27: C14 1.51, H19 1.09, C23 1.50, C25 1.50

Double bond: C14=C23
Triple bond: C16#N18
Aromatic bonds: C1:C4, C1:C15, C4:C21, C12:C15, C12:C24, C21:C24

SMILES: N#Cc1ccc(C2=C[C@H]2C2CCC2)cc1

Atoms in the order of the SMILES: N18, C16, C12, C24, C21, C4, C23, C14, C27, C25, C11, C8, C9, C1, C15

---

{"atoms": ["C", "H", "S", "O", "C", "H", "H", "C", "H", "C", "H", "N"],
 "positions": [[0.61, 0.85, 1.05], [1.28, 0.76, 0.2], [-0.65, 2.08, 0.71], [0.1, -0.43, 1.43], [-0.36, -1.29, 0.52], [-0.76, -2.16, 1.01], [-0.82, -2.1, -1.32], [-0.39, -1.24, -0.82], [1.16, 1.18, 1.92], [0.07, -0.21, -1.68], [-0.67, 1.94, -0.61], [0.43, 0.63, -2.4]]}

Bonds of each atom but hydrogen, with their lengths:
C1: H2 1.09, S3 1.79, O4 1.43, H9 1.08
S3: C1 1.79, H11 1.33
O4: C1 1.43, C5 1.33
C5: O4 1.33, H6 1.08, C8 1.34
C8: C5 1.34, H7 1.08, C10 1.42
C10: C8 1.42, N12 1.16
N12: C10 1.16

Double bond: C5=C8
Triple bond: C10#N12

C8=C5 Z: C10 and O4 on the same side

SMILES: N#C/C=C\OCS

Atoms in the order of the SMILES: N12, C10, C8, C5, O4, C1, S3